# Computed heats of reaction (gas phase, 298.15 K, machine-learned potential, ±0.6 kcal/mol)

{"reaction": "CN(C)CC=CC1CC1 + O (water) ⇌ CN(C)CC(O)CC1CC1", "type": "addition of water to the C=C bond", "delta_h_kcal_per_mol": -12.0}
{"reaction": "CN(C)CC=CC1CC1 + [H][H] (hydrogen) ⇌ CN(C)CCCC1CC1", "type": "hydrogenation of the C=C bond", "delta_h_kcal_per_mol": -28.2}
{"reaction": "CN(C)CC=CC1CC1 + [H][H] (hydrogen) ⇌ CCCC=CCN(C)C", "type": "opening of the three-membered ring with hydrogen", "delta_h_kcal_per_mol": -36.4}
{"reaction": "CN(C)CC=CC1CC1 + Br (hydrogen bromide) ⇌ CN(C)CCC(Br)C1CC1", "type": "addition of hydrogen bromide to the C=C bond", "delta_h_kcal_per_mol": -17.4}
{"reaction": "CN(C)CC=CC=O + BrBr (bromine) ⇌ CN(C)CC(Br)C(Br)C=O", "type": "addition of bromine to the C=C bond", "delta_h_kcal_per_mol": -25.7}
{"reaction": "CN(C)CC=CC=O + Br (hydrogen bromide) ⇌ CN(C)CC(Br)CC=O", "type": "addition of hydrogen bromide to the C=C bond", "delta_h_kcal_per_mol": -14.0}
{"reaction": "CN(C)CC=CC=O + NO (hydroxylamine) ⇌ CN(C)CC=CC=NO + O (water)", "type": "oxime formation", "delta_h_kcal_per_mol": -13.7}
{"reaction": "CN(C)CC=CC=O + OO (hydrogen peroxide) ⇌ CN(C)CC=CC(=O)O + O (water)", "type": "oxidation of the C(=O)-H group with hydrogen peroxide", "delta_h_kcal_per_mol": -86.7}
{"reaction": "CN(C)CC=CCO + BrBr (bromine) ⇌ CN(C)CC(Br)C(Br)CO", "type": "addition of bromine to the C=C bond", "delta_h_kcal_per_mol": -28.4}
{"reaction": "CN(C)CC=CCO + C (methane) ⇌ C=CCO (allyl alcohol) + CCN(C)C", "type": "exchange of groups with methane", "delta_h_kcal_per_mol": 6.5}
{"reaction": "CN(C)CC=CCO + ClCl (chlorine) ⇌ CN(C)CC=CC(O)Cl + Cl (hydrogen chloride)", "type": "chlorination of a saturated carbon", "delta_h_kcal_per_mol": -36.1}
{"reaction": "CN(C)CC=CCO + Cl (hydrogen chloride) ⇌ CN(C)CCC(Cl)CO", "type": "addition of hydrogen chloride to the C=C bond", "delta_h_kcal_per_mol": -18.2}
{"reaction": "CN(C)CC=CCl + Br (hydrogen bromide) ⇌ CN(C)CCC(Cl)Br", "type": "addition of hydrogen bromide to the C=C bond", "delta_h_kcal_per_mol": -15.4}
{"reaction": "CN(C)CC=CCl + ClCl (chlorine) ⇌ CN(CCl)CC=CCl + Cl (hydrogen chloride)", "type": "chlorination of a saturated carbon", "delta_h_kcal_per_mol": -34.6}
{"reaction": "CN(C)CC=CCl + C=CC=C (1,3-butadiene) ⇌ CN(C)CC1CC=CCC1Cl", "type": "Diels-Alder reaction with 1,3-butadiene", "delta_h_kcal_per_mol": -42.1}
{"reaction": "CN(C)CC=CCl + O (water) ⇌ CN(C)CC(O)CCl", "type": "addition of water to the C=C bond", "delta_h_kcal_per_mol": -13.4}
{"reaction": "CN(C)CC=C[N+](=O)[O-] + O (water) ⇌ CN(C)CC(O)C[N+](=O)[O-]", "type": "addition of water to the C=C bond", "delta_h_kcal_per_mol": -12.9}
{"reaction": "CN(C)CC=C[N+](=O)[O-] + C (methane) ⇌ CC=C[N+](=O)[O-] + CN(C)C (trimethylamine)", "type": "exchange of groups with methane", "delta_h_kcal_per_mol": 3.0}
{"reaction": "CN(C)CC=C[N+](=O)[O-] + Br (hydrogen bromide) ⇌ CN(C)CC(Br)C[N+](=O)[O-]", "type": "addition of hydrogen bromide to the C=C bond", "delta_h_kcal_per_mol": -17.1}
{"reaction": "CN(C)CC=C[N+](=O)[O-] + BrBr (bromine) ⇌ CN(C)CC(Br)C(Br)[N+](=O)[O-]", "type": "addition of bromine to the C=C bond", "delta_h_kcal_per_mol": -21.6}
{"reaction": "COC(=O)C=CCBr + C=CC=C (1,3-butadiene) ⇌ COC(=O)C1CC=CCC1CBr", "type": "Diels-Alder reaction with 1,3-butadiene", "delta_h_kcal_per_mol": -40.2}
{"reaction": "COC(=O)C=CCBr + [H][H] (hydrogen) ⇌ COC(=O)CCCBr", "type": "hydrogenation of the C=C bond", "delta_h_kcal_per_mol": -29.9}
{"reaction": "COC(=O)C=CCBr + Cl (hydrogen chloride) ⇌ COC(=O)CC(Cl)CBr", "type": "addition of hydrogen chloride to the C=C bond", "delta_h_kcal_per_mol": -14.5}
{"reaction": "COC(=O)C=CCBr + N (ammonia) ⇌ COC(=O)C=CCN + Br (hydrogen bromide)", "type": "exchange of bromine for amino", "delta_h_kcal_per_mol": 4.1}
{"reaction": "COC(=O)C=CCCN + C (methane) ⇌ CCC=CC(=O)OC + CN (methylamine)", "type": "exchange of groups with methane", "delta_h_kcal_per_mol": 4.9}
{"reaction": "COC(=O)C=CCCN + O (water) ⇌ COC(=O)CC(O)CCN", "type": "addition of water to the C=C bond", "delta_h_kcal_per_mol": -12.1}
{"reaction": "COC(=O)C=CCCN + C=CC=C (1,3-butadiene) ⇌ COC(=O)C1CC=CCC1CCN", "type": "Diels-Alder reaction with 1,3-butadiene", "delta_h_kcal_per_mol": -36.9}
{"reaction": "COC(=O)C=CCCN + O (water) ⇌ COC(=O)C(O)CCCN", "type": "addition of water to the C=C bond", "delta_h_kcal_per_mol": -10.6}
{"reaction": "COC(=O)C=CCSC + Br (hydrogen bromide) ⇌ COC(=O)C(Br)CCSC", "type": "addition of hydrogen bromide to the C=C bond", "delta_h_kcal_per_mol": -12.8}
{"reaction": "COC(=O)C=CCSC + C=CC=C (1,3-butadiene) ⇌ COC(=O)C1CC=CCC1CSC", "type": "Diels-Alder reaction with 1,3-butadiene", "delta_h_kcal_per_mol": -37.6}
{"reaction": "COC(=O)C=CCSC + ClCl (chlorine) ⇌ COC(=O)C=CC(Cl)SC + Cl (hydrogen chloride)", "type": "chlorination of a saturated carbon", "delta_h_kcal_per_mol": -26.9}
{"reaction": "COC(=O)C=CCSC + Cl (hydrogen chloride) ⇌ COC(=O)C(Cl)CCSC", "type": "addition of hydrogen chloride to the C=C bond", "delta_h_kcal_per_mol": -9.6}